Geometry (computed, isolated molecules, Å, at the energy minimum):

**C#CC/C(C)=C\C1CCC1, C10H14**

24
C#CC/C(C)=C\C1CCC1
C 1.415 -3.291 -1.896
C -2.323 0.579 0.219
H 2.175 -2.367 1.151
C -1.087 2.327 0.243
H 3.163 -0.922 1.277
C 1.244 -0.601 0.374
H 2.690 -0.452 -1.186
H 1.317 -4.296 -2.220
H -0.548 3.069 -0.342
H -2.477 0.348 1.273
H 1.795 -1.148 2.376
C 2.140 -1.296 1.355
C 0.180 0.106 0.772
H -2.833 -0.164 -0.390
C -2.578 2.075 -0.063
C -0.817 0.829 -0.059
H -2.797 2.243 -1.116
H 1.057 -0.118 -1.723
H 0.000 0.163 1.843
H -0.631 0.706 -1.125
C 1.524 -2.146 -1.534
H -3.319 2.591 0.542
H -0.935 2.528 1.304
C 1.647 -0.761 -1.074

Rotational constants (GHz): 2.423, 0.654, 0.580

**NC(=O)[C@@H](CNc1ccc(CCO)cc1)S(=O)(=O)c1nnsn1, C12H15N5O4S2**

38
NC(=O)[C@@H](CNc1ccc(CCO)cc1)S(=O)(=O)c1nnsn1
H 4.460 2.045 -0.783
C 0.928 -1.019 0.522
C 2.719 -0.038 -0.780
H 1.682 2.106 1.608
N -0.783 -1.523 -2.482
H 3.355 3.984 -1.861
H -1.452 -3.016 1.754
H -5.226 -0.493 2.476
N -4.461 -0.431 1.828
H 2.708 2.450 -2.456
C -3.347 -1.117 2.158
H -4.654 -0.231 0.860
S -2.701 -1.595 -0.521
H 0.187 0.243 2.109
S -0.187 0.813 -2.627
C -2.197 -1.106 1.130
H 1.947 -2.010 -1.094
C 2.779 3.104 -1.579
C -1.058 -2.013 1.622
H -1.866 -0.070 1.007
O -3.172 -1.648 3.235
C 0.882 0.150 1.287
O 1.493 3.574 -1.209
C -1.469 -0.810 -1.549
C 1.738 1.211 1.000
H 3.432 -0.126 -1.591
C 2.657 1.150 -0.044
O -3.931 -0.941 -0.862
H 1.073 2.881 -0.690
N -0.021 -0.732 -3.177
O -2.562 -3.006 -0.663
C 3.468 2.350 -0.446
C 1.881 -1.103 -0.506
H -0.763 -1.661 2.608
N -1.273 0.490 -1.477
H 0.058 -2.799 0.040
N 0.081 -2.086 0.747
H 3.595 3.023 0.403

Rotational constants (GHz): 0.397, 0.169, 0.151